## Conformers (computed, gas phase, atoms numbered as in the SMILES, hydrogens last, machine-learned potential, ±0.4 kJ/mol)

### C[C@@](CO)(c1cc(/N=N\c2cnccn2)ccn1)c1ncn[nH]1

conformer  shape                                                                                                                                                        relative energy (kJ/mol)
1          C1-C2-C3-O4 178°; C2-C3-O4-H29 -72°; C1-C2-C5-C6 71°; C6-C7-N8-N9 61°; N8-N9-C10-C11 64°; hydrogen bond O4-H···N18 2.12 Å; hydrogen bond N23-H···O4 2.12 Å   0.00
2          C1-C2-C3-O4 179°; C2-C3-O4-H29 -69°; C1-C2-C5-C6 65°; C6-C7-N8-N9 96°; N8-N9-C10-C11 123°; hydrogen bond O4-H···N18 2.03 Å; hydrogen bond N23-H···O4 2.10 Å  1.36

### C[C@@H](CO)/C(=N/O)[C@]1([N+](=O)[O-])COc2c(N)nc(C(F)(F)F)nc21

conformer  shape                                                                                                                         relative energy (kJ/mol)
1          C1-C2-C3-O4 175°; C2-C3-O4-H31 177°; C1-C2-C5-N6 -35°; C5-N6-O7-H32 -174°; C2-C5-C8-N9 -117°                                  0.00
2          C1-C2-C3-O4 177°; C2-C3-O4-H31 79°; C1-C2-C5-N6 -31°; C5-N6-O7-H32 -174°; C2-C5-C8-N9 -117°                                   0.80
3          C1-C2-C3-O4 -172°; C2-C3-O4-H31 -93°; C1-C2-C5-N6 -27°; C5-N6-O7-H32 179°; C2-C5-C8-N9 -13°; hydrogen bond O4-H···N23 1.97 Å  6.27
4          C1-C2-C3-O4 -67°; C2-C3-O4-H31 74°; C1-C2-C5-N6 -93°; C5-N6-O7-H32 -176°; C2-C5-C8-N9 -114°                                   9.56
5          C1-C2-C3-O4 -60°; C2-C3-O4-H31 -74°; C1-C2-C5-N6 126°; C5-N6-O7-H32 -177°; C2-C5-C8-N9 -116°                                  17.32

### C[C@@H](CO)/C(=N/O)[C@H]1CCCSC1

conformer  shape                                                                                                             relative energy (kJ/mol)
1          C1-C2-C3-O4 -173°; C2-C3-O4-H20 -26°; C1-C2-C5-N6 128°; C5-N6-O7-H21 179°; C2-C5-C8-C9 118°; C5 on C8 equatorial  0.00
2          C1-C2-C3-O4 -64°; C2-C3-O4-H20 178°; C1-C2-C5-N6 -110°; C5-N6-O7-H21 180°; C2-C5-C8-C9 114°; C5 on C8 equatorial  2.68
3          C1-C2-C3-O4 -64°; C2-C3-O4-H20 176°; C1-C2-C5-N6 -70°; C5-N6-O7-H21 -179°; C2-C5-C8-C9 -57°; C5 on C8 equatorial  4.51
4          C1-C2-C3-O4 -62°; C2-C3-O4-H20 -70°; C1-C2-C5-N6 -14°; C5-N6-O7-H21 -179°; C2-C5-C8-C9 117°; C5 on C8 equatorial  6.58
5          C1-C2-C3-O4 -175°; C2-C3-O4-H20 73°; C1-C2-C5-N6 -22°; C5-N6-O7-H21 -180°; C2-C5-C8-C9 117°; C5 on C8 equatorial  6.91

### C[C@@H](CO)C(=O)c1ncnn1/C=N/O

conformer  shape                                                                                                                      relative energy (kJ/mol)
1          C1-C2-C3-O4 55°; C2-C3-O4-H21 65°; C1-C2-C5-O6 -103°; C2-C5-C7-N8 6°; N10-N11-C12-N13 3°; hydrogen bond O4-H···O6 2.14 Å   0.00
2          C1-C2-C3-O4 -137°; C2-C3-O4-H21 -54°; C1-C2-C5-O6 -9°; C2-C5-C7-N8 2°; N10-N11-C12-N13 4°; hydrogen bond O4-H···N8 1.95 Å  2.22
3          C1-C2-C3-O4 36°; C2-C3-O4-H21 57°; C1-C2-C5-O6 113°; C2-C5-C7-N8 -14°; N10-N11-C12-N13 3°; hydrogen bond O4-H···N8 1.91 Å  4.48
4          C1-C2-C3-O4 35°; C2-C3-O4-H21 58°; C1-C2-C5-O6 109°; C2-C5-C7-N8 -7°; N10-N11-C12-N13 -1°; hydrogen bond O4-H···N8 1.92 Å  4.58
5          C1-C2-C3-O4 70°; C2-C3-O4-H21 -64°; C1-C2-C5-O6 -13°; C2-C5-C7-N8 -11°; N10-N11-C12-N13 -2°                                4.98

### C[C@@H](CO)C(=O)c1ncnn1/C=N\O

conformer  shape                                                                                                                                                       relative energy (kJ/mol)
1          C1-C2-C3-O4 54°; C2-C3-O4-H21 67°; C1-C2-C5-O6 -105°; C2-C5-C7-N8 7°; N10-N11-C12-N13 0°; hydrogen bond O4-H···O6 2.17 Å; hydrogen bond O14-H···N10 1.78 Å  0.00
2          C1-C2-C3-O4 177°; C2-C3-O4-H21 -74°; C1-C2-C5-O6 -106°; C2-C5-C7-N8 -54°; N10-N11-C12-N13 137°; hydrogen bond O4-H···O6 2.23 Å                              4.65
3          C1-C2-C3-O4 -179°; C2-C3-O4-H21 -170°; C1-C2-C5-O6 -68°; C2-C5-C7-N8 -8°; N10-N11-C12-N13 1°; hydrogen bond O14-H···N10 1.79 Å                              4.91
4          C1-C2-C3-O4 -64°; C2-C3-O4-H21 178°; C1-C2-C5-O6 -104°; C2-C5-C7-N8 7°; N10-N11-C12-N13 0°; hydrogen bond O14-H···N10 1.79 Å                                6.87
5          C1-C2-C3-O4 -65°; C2-C3-O4-H21 -73°; C1-C2-C5-O6 -23°; C2-C5-C7-N8 -2°; N10-N11-C12-N13 0°; hydrogen bond O14-H···N10 1.79 Å                                7.63

### C[C@@H](CO)[C@@H](C)c1ccncn1

conformer  shape                                                                                                     relative energy (kJ/mol)
1          C1-C2-C3-O4 178°; C2-C3-O4-H19 -77°; C1-C2-C5-C6 154°; C2-C5-C7-C8 104°; hydrogen bond O4-H···N12 2.02 Å  0.00
2          C1-C2-C3-O4 56°; C2-C3-O4-H19 54°; C1-C2-C5-C6 -174°; C2-C5-C7-C8 115°; hydrogen bond O4-H···N12 1.91 Å   0.17
3          C1-C2-C3-O4 66°; C2-C3-O4-H19 -178°; C1-C2-C5-C6 60°; C2-C5-C7-C8 119°                                    4.01
4          C1-C2-C3-O4 -62°; C2-C3-O4-H19 -67°; C1-C2-C5-C6 55°; C2-C5-C7-C8 129°                                    7.31
5          C1-C2-C3-O4 -176°; C2-C3-O4-H19 179°; C1-C2-C5-C6 -55°; C2-C5-C7-C8 86°                                   8.15